# Electron affinities of radicals (calculated, gas phase, 298.15 K, machine-learned potential, ±2 kJ/mol)

radical: anion, electron affinity (kJ/mol)
- [C]#CC1CCC(C)C1C(C)C: [C-]#CC1CCC(C)C1C(C)C, 292
- [C]#CC1CCC(Cl)C1C: [C-]#CC1CCC(Cl)C1C, 308